## Calculated bond strengths of C#CN1CCC(F)C1 (gas phase, 298.15 K, from a machine-learned potential, ±1.9 kJ/mol)

bond: radicals formed; bond dissociation enthalpy (kJ/mol)
C-H: [C]#CN1CCC(F)C1 + [H]; 472
C-F: C#CN1C[CH]CC1 + [F]; 472
C-N: [C]#C + FC1CC[N]C1; 468
C-H: C#CN1CC[C](F)C1 + [H]; 419
C-H: C#CN1C[CH]C(F)C1 + [H]; 417
C-H: C#CN1[CH]CC(F)C1 + [H]; 387
C-H: C#CN1[CH]C(F)CC1 + [H]; 375